Electron affinities of radicals, calculated (isolated molecules, 298.15 K, ±2 kJ/mol):

| radical | anion | electron affinity (kJ/mol) |
| --- | --- | --- |
| C=CCNC(=O)c1cccc(C[NH])c1 | C=CCNC(=O)c1cccc(C[NH-])c1 | 126 |
| C=CC[N]C(=O)c1cccc(CN)c1 | C=CC[N-]C(=O)c1cccc(CN)c1 | 296 |